A relaxed molecule: computed positions (Å); atoms in the order of the SMILES, hydrogens last

atom x y z
O1 -0.187 1.615 2.491
N2 0.779 0.928 2.279
C3 1.303 0.981 0.874
C4 1.378 -0.482 0.403
C5 0.031 -1.095 0.127
C6 -0.460 -1.175 -1.176
C7 -1.716 -1.716 -1.431
C8 -2.500 -2.184 -0.381
C9 -2.017 -2.114 0.921
C10 -0.761 -1.574 1.173
C11 0.525 1.936 -0.012
C12 1.299 2.383 -1.219
F13 1.610 1.369 -2.044
F14 0.599 3.266 -1.938
F15 2.455 2.973 -0.881
H16 2.327 1.336 1.018
H17 1.995 -0.521 -0.493
H18 1.893 -1.044 1.182
H19 0.146 -0.814 -1.995
H20 -2.080 -1.774 -2.446
H21 -3.475 -2.606 -0.576
H22 -2.617 -2.482 1.742
H23 -0.390 -1.527 2.189
H24 -0.407 1.488 -0.353
H25 0.271 2.834 0.548

Bonds of each atom but hydrogen, with their lengths:
O1: N2 1.204
N2: O1 1.204, C3 1.500
C3: N2 1.500, C4 1.539, C11 1.517, H16 1.093
C4: C3 1.539, C5 1.505, H17 1.089, H18 1.090
C5: C4 1.505, C6 1.395, C10 1.397
C6: C5 1.395, C7 1.391, H19 1.081
C7: C6 1.391, C8 1.391, H20 1.080
C8: C7 1.391, C9 1.390, H21 1.080
C9: C8 1.390, C10 1.390, H22 1.081
C10: C5 1.397, C9 1.390, H23 1.083
C11: C3 1.517, C12 1.502, H24 1.089, H25 1.088
C12: C11 1.502, F13 1.344, F14 1.337, F15 1.341
F13: C12 1.344
F14: C12 1.337
F15: C12 1.341

Double bond: O1=N2
Aromatic bonds: C5:C6, C5:C10, C6:C7, C7:C8, C8:C9, C9:C10

SMILES: O=N[C@@H](Cc1ccccc1)CC(F)(F)F